# Calculated conformers of C=CS[C@](F)(Sc1nncn1C(=O)O)[C@@H]1CC[C@H](C(F)(F)F)C1 (gas phase, atoms numbered as in the SMILES, hydrogens last, from a machine-learned potential, ±0.1 kcal/mol)

{"conformer": "1", "shape": "C1-C2-S3-C4 148°; C2-S3-C4-F5 61°; S3-C4-S6-C7 -51°; C4-S6-C7-N8 -61°; C10-N11-C12-O13 18°", "relative_energy_kcal_per_mol": 0.00}
{"conformer": "2", "shape": "C1-C2-S3-C4 152°; C2-S3-C4-F5 59°; S3-C4-S6-C7 -62°; C4-S6-C7-N8 -19°; C10-N11-C12-O13 -172°", "relative_energy_kcal_per_mol": 0.56}
{"conformer": "3", "shape": "C1-C2-S3-C4 150°; C2-S3-C4-F5 55°; S3-C4-S6-C7 176°; C4-S6-C7-N8 8°; C10-N11-C12-O13 175°", "relative_energy_kcal_per_mol": 0.62}
{"conformer": "4", "shape": "C1-C2-S3-C4 148°; C2-S3-C4-F5 54°; S3-C4-S6-C7 175°; C4-S6-C7-N8 11°; C10-N11-C12-O13 175°", "relative_energy_kcal_per_mol": 0.62}
{"conformer": "5", "shape": "C1-C2-S3-C4 -153°; C2-S3-C4-F5 49°; S3-C4-S6-C7 173°; C4-S6-C7-N8 94°; C10-N11-C12-O13 -9°", "relative_energy_kcal_per_mol": 1.24}